Bond strengths, calculated (isolated molecules, 298.15 K, some bonds left out, machine-learned potential, ±0.5 kcal/mol):

CC(C)C(C)(C)CS:

bond,radicals formed,bond dissociation enthalpy (kcal/mol)
C-C,[CH3] + C[CH]C(C)(C)CS,86.2
C-C,C[CH]C + C[C](C)CS,80.7
C-C,C[C](CS)C(C)C + [CH3],84.1
C-C,C[C](C)C(C)C + [CH2]S,79.7
C-S,[CH2]C(C)(C)C(C)C + [SH],75.0
C-H,[CH2]C(C)C(C)(C)CS + [H],101.0
C-H,C[C](C)C(C)(C)CS + [H],96.0
C-H,[CH2]C(C)(CS)C(C)C + [H],101.8
C-H,CC(C)C(C)(C)[CH]S + [H],94.4
S-H,CC(C)C(C)(C)C[S] + [H],86.5

CC(=O)OCCC#N:

bond,radicals formed,bond dissociation enthalpy (kcal/mol)
C-C,[CH3] + N#CCCO[C]=O,96.0
C-O,C[C]=O + N#CCC[O],100.1
C-O,CC([O])=O + [CH2]CC#N,89.2
C-C,[CH2]OC(C)=O + [CH2]C#N,82.2
C-C,[CH2]COC(C)=O + [C]#N,120.9
C-H,[CH2]C(=O)OCCC#N + [H],98.6
C-H,CC(=O)O[CH]CC#N + [H],99.6
C-H,CC(=O)OC[CH]C#N + [H],94.5

ON=Cn1cnnn1:

bond,radicals formed,bond dissociation enthalpy (kcal/mol)
N-O,[OH] + [N]=Cn1cnnn1,65.8
C-N,[CH]=NO + C1=NN=N[N]1,104.5
O-H,[O]N=Cn1cnnn1 + [H],87.7
C-H,ON=Cn1[c]nnn1 + [H],121.6

COOc1ccccn1:

bond,radicals formed,bond dissociation enthalpy (kcal/mol)
C-O,[CH3] + [O]Oc1ccccn1,69.2
O-O,C[O] + [O]c1ccccn1,22.4
C-O,CO[O] + [c]1ccccn1,81.6
C-H,COOc1[c]cccn1 + [H],113.9
C-H,COOc1c[c]ccn1 + [H],112.3
C-H,COOc1cc[c]cn1 + [H],114.7
C-H,COOc1ccc[c]n1 + [H],108.0

N#COCc1ncno1:

bond,radicals formed,bond dissociation enthalpy (kcal/mol)
C-O,[C]#N + [O]Cc1ncno1,106.2
C-O,N#C[O] + [CH2]c1ncno1,49.5
C-C,[CH2]OC#N + [c]1ncno1,108.3
C-H,N#CO[CH]c1ncno1 + [H],90.6
C-H,N#COCc1n[c]no1 + [H],119.9

C=Cc1cc(S)no1:

bond,radicals formed,bond dissociation enthalpy (kcal/mol)
C-C,[CH]=C + Sc1c[c]on1,124.4
C-S,C=Cc1c[c]no1 + [SH],92.0
C-H,[CH]=Cc1cc(S)no1 + [H],112.7
C-H,C=[C]c1cc(S)no1 + [H],106.0
C-H,C=Cc1[c]c(S)no1 + [H],121.8
S-H,C=Cc1cc([S])no1 + [H],84.3

OB(O)c1cnn[nH]1:

bond,radicals formed,bond dissociation enthalpy (kcal/mol)
B-O,[OH] + O[B]c1cnn[nH]1,147.2
C-B,O[B]O + [c]1cnn[nH]1,128.2
O-H,[O]B(O)c1cnn[nH]1 + [H],115.1
C-H,OB(O)c1[c]nn[nH]1 + [H],116.2
N-H,OB(O)C1=CN=N[N]1 + [H],112.5

NC(=O)CC=C[N+](=O)[O-]:

bond,radicals formed,bond dissociation enthalpy (kcal/mol)
C-N,[NH2] + O=[C]CC=C[N+](=O)[O-],99.9
C-C,N[C]=O + [CH2]C=C[N+](=O)[O-],70.7
C-C,[CH2]C(N)=O + [CH]=C[N+](=O)[O-],100.4
N-H,[NH]C(=O)CC=C[N+](=O)[O-] + [H],113.1
C-H,NC(=O)[CH]C=C[N+](=O)[O-] + [H],82.6
C-H,NC(=O)C[C]=C[N+](=O)[O-] + [H],108.0
C-H,NC(=O)CC=[C][N+](=O)[O-] + [H],115.8
C-N,[CH]=CCC(N)=O + O=[N+][O-],71.7